Computed enthalpies of homolysis (gas phase, 298.15 K, ±2 kJ/mol)

**C#CCC(Cl)CCc1cccs1**

| bond | radicals formed | enthalpy of homolysis (kJ/mol) |
| --- | --- | --- |
| C-H | [C]#CCC(Cl)CCc1cccs1 + [H] | 559 |
| C-C | [C]#C + [CH2]C(Cl)CCc1cccs1 | 522 |
| C-H | C#CCC(Cl)CCc1cc[c]s1 + [H] | 492 |
| C-H | C#CCC(Cl)CCc1[c]ccs1 + [H] | 484 |
| C-H | C#CCC(Cl)CCc1c[c]cs1 + [H] | 483 |
| C-C | C#CCC(Cl)C[CH2] + [c]1cccs1 | 457 |
| C-H | C#CCC(Cl)[CH]Cc1cccs1 + [H] | 415 |
| C-H | C#CC[C](Cl)CCc1cccs1 + [H] | 407 |
| C-C | C#CC[CH]Cl + [CH2]Cc1cccs1 | 381 |
| C-H | C#C[CH]C(Cl)CCc1cccs1 + [H] | 376 |
| C-Cl | C#CC[CH]CCc1cccs1 + [Cl] | 364 |
| C-H | C#CCC(Cl)C[CH]c1cccs1 + [H] | 361 |
| C-C | C#C[CH2] + Cl[CH]CCc1cccs1 | 326 |
| C-C | C#CCC([CH2])Cl + [CH2]c1cccs1 | 320 |

**CNC1(C#N)CC(C)CC1C**

| bond | radicals formed | enthalpy of homolysis (kJ/mol) |
| --- | --- | --- |
| C-C | CN[C]1CC(C)CC1C + [C]#N | 472 |
| C-H | [CH2]C1CC(C)C(C#N)(NC)C1 + [H] | 426 |
| C-H | [CH2]C1CC(C)CC1(C#N)NC + [H] | 423 |
| C-H | CNC1(C#N)[CH]C(C)CC1C + [H] | 415 |
| C-H | CNC1(C#N)CC(C)[CH]C1C + [H] | 407 |
| N-H | C[N]C1(C#N)CC(C)CC1C + [H] | 401 |
| C-H | CNC1(C#N)CC(C)C[C]1C + [H] | 401 |
| C-H | [CH2]NC1(C#N)CC(C)CC1C + [H] | 396 |
| C-H | CNC1(C#N)C[C](C)CC1C + [H] | 396 |
| C-C | CNC1(C#N)[CH]CC(C)C1 + [CH3] | 369 |
| C-C | CNC1(C#N)C[CH]CC1C + [CH3] | 362 |
| C-N | [CH3] + CC1CC(C)C([NH])(C#N)C1 | 349 |
| C-N | C[NH] + CC1C[C](C#N)C(C)C1 | 305 |

**OB(O)C1CCCC1O**

| bond | radicals formed | enthalpy of homolysis (kJ/mol) |
| --- | --- | --- |
| B-O | [OH] + O[B]C1CCCC1O | 635 |
| O-H | [O]B(O)C1CCCC1O + [H] | 484 |
| O-H | [O]C1CCCC1B(O)O + [H] | 441 |
| C-B | O[B]O + OC1[CH]CCC1 | 428 |
| C-H | OB(O)C1CC[CH]C1O + [H] | 405 |
| C-H | OB(O)C1C[CH]CC1O + [H] | 404 |
| C-H | OB(O)C1[CH]CCC1O + [H] | 402 |
| C-O | OB(O)C1[CH]CCC1 + [OH] | 402 |
| C-H | OB(O)C1CCC[C]1O + [H] | 395 |
| C-H | OB(O)[C]1CCCC1O + [H] | 378 |